## Computed isomers of C21H28N2O (isolated molecules, 298.15 K, machine-learned potential, ±1.4 kJ/mol)

isomer: enthalpy above the lowest of these (kJ/mol)
CN(C)[C@@]12CCCC[C@H]1[C@@H](CCc1ccc3ccccc3c1)ON2: 37.4
CN(C)[C@@]12CCCC[C@H]1[C@H](CCc1ccc3ccccc3c1)ON2: 15.8
CN(C)[C@@]12CCCC[C@@H]1[C@@H](CCc1ccc3ccccc3c1)ON2: 0.0
CN(C)[C@@]12CCCC[C@@H]1[C@H](CCc1ccc3ccccc3c1)ON2: 0.3